**Vibrations of O=C(OCF)c1cccc(S)c1, C8H7FO2S, computed (gas phase, harmonic)**

Vibrational wavenumbers, cm⁻¹: 35, 58, 94, 128, 141, 161, 194, 242, 336, 364, 414, 424, 482, 509, 577, 672, 688, 752, 760, 823, 841, 916, 937, 938, 1000, 1015, 1057, 1083, 1111, 1129, 1151, 1190, 1195, 1288, 1313, 1321, 1340, 1459, 1469, 1511, 1520, 1626, 1642, 1801, 2719, 3107, 3182, 3185, 3202, 3204, 3231
Zero-point energy: 3.691 eV
Entropy at 298.15 K (vibrations below 60 cm^-1 counted as 60): 445.6 J/(mol K)
Rotational constants (GHz): 2.044, 0.373, 0.324